**Proton affinities, computed (gas phase, 298.15 K, ±0.5 kcal/mol)**

CCC1CCN(F)C1

ion formed: atom; proton affinity (kcal/mol)
CCC1CC[NH+](F)C1: N; 210.6

CCC1CCN(N)C1

CCC1CC[NH+](N)C1: N; 226.5
CCC1CCN([NH3+])C1: N; 217.1

CCC1CCN(NC(C)=O)C1

CCC1CC[NH+](NC(C)=O)C1: N; 226.6
CCC1CCN(NC(C)=[OH+])C1: O; 223.5

CCC1CCN(OC(C)=O)C1

CCC1CC[NH+](OC(C)=O)C1: N; 225.8
CCC1CCN(OC(C)=[OH+])C1: O; 213.7
CCC1CCN([OH+]C(C)=O)C1: O; 186.2